Torsional profiles of CC(=N)OCC#N, computed (isolated molecules, the rest relaxed at each angle, atoms numbered as in the SMILES, hydrogens last, from a machine-learned potential, ±0.4 kJ/mol)

C1-C2-O4-C5 angle (degrees): torsional energy (kJ/mol)
-150: 11
-120: 34
-90: 49
-60: 51
-30: 46
0: 46
30: 46
60: 51
90: 49
120: 34
150: 11
180: 0